Computed positions (Å), displacements from the relaxed shape (Å), forces (kcal/mol/Å, ±0.2) and work on the way back, half of force times distance (kcal/mol), distorted molecules. Atoms in the order of the SMILES, hydrogens last

**C#CC/C=C/C=C/C=C/C(F)F**

Positions:
C1 -1.830 -3.720 -2.326
C2 -2.404 -3.236 -1.453
C3 -3.023 -2.547 -0.417
C4 -2.340 -1.365 0.259
C5 -1.115 -1.010 -0.070
C6 -0.430 0.230 0.429
C7 0.818 0.533 0.046
C8 1.452 1.764 0.593
C9 2.691 2.179 0.364
C10 3.445 3.256 0.811
F11 3.598 4.209 -0.005
F12 2.587 4.005 1.886
H13 -1.307 -4.307 -3.080
H14 -4.105 -2.185 -0.546
H15 -3.292 -3.211 0.427
H16 -2.855 -0.855 1.018
H17 -0.659 -1.414 -0.932
H18 -0.829 0.631 1.297
H19 1.305 0.021 -0.738
H20 0.958 2.219 1.424
H21 3.334 1.662 -0.603
H22 4.371 2.938 1.348

Displacements:
C1 0.040 0.060 -0.020
C2 0.019 -0.025 -0.053
C3 0.071 -0.031 -0.112
C4 -0.019 -0.002 -0.011
C5 -0.001 -0.055 0.067
C6 -0.013 0.065 -0.031
C7 0.022 -0.058 -0.013
C8 -0.023 0.050 -0.074
C9 0.016 0.021 0.090
C10 0.075 -0.057 -0.094
F11 -0.062 -0.043 0.038
F12 -0.001 0.091 0.049
H13 0.085 -0.017 0.025
H14 -0.040 -0.028 0.109
H15 0.020 0.022 -0.063
H16 -0.043 -0.017 -0.066
H17 -0.036 0.061 0.019
H18 0.082 -0.051 0.020
H19 0.009 -0.061 0.020
H20 -0.014 0.004 -0.061
H21 0.121 -0.022 -0.065
H22 0.061 -0.108 -0.038

Forces:
C1 84.8 -84.6 -126.0
C2 -51.8 53.8 71.2
C3 -81.3 41.7 89.0
C4 8.9 -35.7 -30.0
C5 23.2 65.8 -1.0
C6 7.2 -76.3 -19.5
C7 -2.9 57.5 13.5
C8 0.9 -34.8 13.2
C9 15.8 -91.4 -123.8
C10 -21.8 41.0 144.0
F11 28.2 47.5 -64.9
F12 38.1 -41.8 -29.3
H13 -11.4 16.0 14.6
H14 31.6 -10.0 -22.3
H15 13.2 -7.3 -6.4
H16 -18.6 9.7 20.9
H17 12.2 -20.2 -14.8
H18 -20.1 30.3 29.2
H19 10.7 -12.3 -16.8
H20 -12.1 9.4 5.7
H21 -42.1 26.2 62.8
H22 -12.5 15.6 -9.2

Work:
C1 -0.4
C2 3.1
C3 8.5
C4 -0.1
C5 1.9
C6 2.2
C7 1.8
C8 1.4
C9 6.4
C10 8.8
F11 3.1
F12 2.6
H13 0.4
H14 1.7
H15 -0.3
H16 0.4
H17 1.0
H18 1.3
H19 -0.3
H20 0.1
H21 4.9
H22 1.0

Sum of the work: 49.5 kcal/mol. Energy above the relaxed shape: 53.2 kcal/mol

**C=CCCO/C=C/CO**

Positions:
C1 -0.572 3.820 -0.867
C2 -1.042 2.627 -0.412
C3 -0.589 2.022 0.908
C4 0.043 0.677 0.761
O5 -0.962 -0.213 0.255
C6 -0.557 -1.470 0.047
C7 0.646 -2.026 0.208
C8 0.912 -3.477 -0.096
O9 1.831 -3.663 -1.188
H10 0.145 4.380 -0.330
H11 -0.940 4.201 -1.820
H12 -1.768 2.032 -0.963
H13 0.129 2.656 1.429
H14 -1.439 1.962 1.574
H15 0.848 0.696 0.057
H16 0.386 0.293 1.726
H17 -1.385 -2.072 -0.337
H18 1.484 -1.429 0.529
H19 -0.082 -3.962 -0.321
H20 1.320 -3.922 0.783
H21 1.558 -3.110 -1.916

Displacements:
C1 0.023 0.033 0.005
C2 -0.002 0.000 -0.019
C3 0.008 -0.014 -0.001
C4 -0.001 0.005 0.020
O5 -0.009 0.002 0.005
C6 0.005 0.018 0.016
C7 -0.006 -0.006 -0.002
C8 0.011 -0.017 -0.003
O9 0.004 -0.023 -0.028
H10 0.024 -0.004 -0.008
H11 -0.002 0.027 0.001
H12 -0.010 -0.018 0.000
H13 0.006 -0.042 0.038
H14 0.010 0.036 -0.008
H15 -0.026 -0.022 0.027
H16 -0.035 -0.003 0.031
H17 0.006 0.015 -0.016
H18 -0.007 0.003 -0.023
H19 -0.035 0.001 -0.008
H20 -0.033 0.044 0.024
H21 0.033 -0.012 -0.025

Forces:
C1 -34.6 -43.3 -12.9
C2 20.4 21.0 7.8
C3 -1.4 18.4 -8.7
C4 -20.3 -15.6 6.3
O5 5.3 10.8 6.2
C6 -13.5 -22.4 -13.7
C7 8.3 1.0 -3.0
C8 -33.6 16.5 -26.4
O9 -1.4 -6.6 21.8
H10 13.2 10.9 11.0
H11 4.7 0.6 6.8
H12 3.7 7.0 -0.4
H13 1.3 5.5 -5.5
H14 -8.0 -5.8 4.7
H15 16.0 1.8 -8.8
H16 2.4 0.8 -1.8
H17 4.5 3.2 4.3
H18 3.9 0.1 2.9
H19 21.9 5.7 4.7
H20 12.5 -14.5 6.4
H21 -5.6 4.9 -1.7

Work:
C1 1.1
C2 0.1
C3 0.1
C4 0.0
O5 0.0
C6 0.3
C7 0.0
C8 0.3
O9 0.2
H10 -0.1
H11 0.0
H12 0.1
H13 0.2
H14 0.2
H15 0.3
H16 0.1
H17 0.0
H18 0.0
H19 0.4
H20 0.4
H21 0.1

Sum of the work: 4.0 kcal/mol. Energy above the relaxed shape: 4.0 kcal/mol

**C#CCCC(=O)SCC**

Positions:
C1 -1.286 3.727 -2.740
C2 -1.271 2.921 -1.673
C3 -1.261 2.070 -0.588
C4 0.186 1.167 -0.750
C5 0.024 -0.063 0.227
O6 -0.643 0.083 1.224
S7 1.559 -0.933 0.036
C8 1.472 -2.019 1.461
C9 0.509 -3.179 1.419
H10 -1.490 4.505 -3.450
H11 -1.019 2.492 0.312
H12 -1.918 1.414 -0.529
H13 -0.102 0.641 -1.632
H14 1.132 1.786 -0.542
H15 2.529 -2.339 1.964
H16 1.162 -1.305 2.280
H17 0.728 -3.768 0.362
H18 0.426 -3.987 2.120
H19 -0.490 -2.757 0.913

Displacements:
C1 0.096 -0.035 -0.165
C2 0.026 -0.037 0.007
C3 -0.098 0.100 0.026
C4 0.120 0.076 0.075
C5 -0.185 -0.121 -0.042
O6 -0.059 0.162 0.056
S7 -0.110 0.003 -0.067
C8 0.035 0.014 -0.059
C9 0.037 -0.009 0.183
H10 -0.020 0.031 -0.093
H11 0.074 0.019 -0.038
H12 0.138 0.066 0.042
H13 -0.109 0.071 0.151
H14 0.159 0.091 0.316
H15 0.095 0.063 0.207
H16 0.072 0.109 -0.064
H17 -0.089 0.006 -0.038
H18 0.042 -0.175 0.008
H19 0.025 0.022 -0.089

Forces:
C1 -0.6 -117.6 159.9
C2 -18.7 170.3 -206.4
C3 206.8 41.5 -10.7
C4 -71.2 -5.8 24.5
C5 57.7 93.9 30.7
O6 -14.1 -38.6 -4.5
S7 -5.4 -38.6 -0.3
C8 45.1 4.3 97.1
C9 -39.7 -5.8 -158.3
H10 4.4 -6.9 2.8
H11 -7.1 36.4 52.9
H12 -142.2 -127.2 10.9
H13 32.8 10.6 -41.2
H14 -36.1 -29.5 -21.3
H15 -46.4 15.9 -46.9
H16 -2.2 -14.6 -16.9
H17 4.5 21.6 56.7
H18 -1.0 10.4 19.8
H19 33.5 -20.1 51.1

Work:
C1 11.2
C2 4.1
C3 8.2
C4 3.6
C5 11.7
O6 2.8
S7 -0.2
C8 2.0
C9 15.2
H10 0.3
H11 0.9
H12 13.8
H13 4.5
H14 7.6
H15 6.6
H16 0.3
H17 1.2
H18 0.9
H19 2.1

Sum of the work: 96.7 kcal/mol. Energy above the relaxed shape: 101.1 kcal/mol

**COCC(=O)O/N=C/O**

Positions:
C1 0.975 -0.413 -2.846
O2 0.942 -1.470 -1.981
C3 0.069 -1.187 -0.886
C4 0.343 -0.114 0.038
O5 1.438 0.540 -0.010
O6 -0.522 -0.056 1.031
N7 -0.309 0.920 2.032
C8 -1.198 0.963 2.926
O9 -1.112 1.762 3.949
H10 1.615 -0.707 -3.623
H11 1.168 0.579 -2.457
H12 -0.117 -0.311 -3.304
H13 0.034 -2.191 -0.329
H14 -1.043 -1.037 -1.242
H15 -2.072 0.195 2.865
H16 -0.391 2.325 3.814

Displacements:
C1 0.058 -0.010 0.031
O2 0.011 -0.036 -0.075
C3 0.057 0.037 -0.002
C4 -0.093 0.017 -0.047
O5 0.020 0.000 -0.032
O6 0.001 -0.003 -0.022
N7 -0.066 -0.036 0.023
C8 -0.040 0.034 0.035
O9 0.026 -0.030 0.039
H10 0.009 -0.004 0.039
H11 -0.075 0.033 -0.006
H12 -0.032 -0.019 -0.002
H13 0.114 -0.038 -0.006
H14 -0.062 -0.069 0.029
H15 -0.077 -0.049 -0.034
H16 -0.033 -0.026 0.006

Forces:
C1 -81.5 24.9 -42.7
O2 -12.1 9.7 67.3
C3 -65.7 -90.4 -36.2
C4 162.3 81.4 19.5
O5 -96.8 -43.0 2.5
O6 -51.5 -5.5 23.7
N7 45.7 24.0 -18.2
C8 -52.8 -88.3 -40.6
O9 -42.5 -11.1 24.9
H10 22.4 1.2 -25.0
H11 14.0 -3.0 10.4
H12 42.7 -2.2 10.9
H13 0.0 36.7 -10.1
H14 42.2 -6.0 4.8
H15 30.9 39.3 13.8
H16 42.9 32.4 -5.0

Work:
C1 3.1
O2 2.8
C3 3.5
C4 7.3
O5 1.0
O6 0.3
N7 2.1
C8 1.2
O9 -0.1
H10 0.4
H11 0.6
H12 0.7
H13 0.7
H14 1.0
H15 2.4
H16 1.1

Sum of the work: 28.1 kcal/mol. Energy above the relaxed shape: 29.1 kcal/mol

**N#Cc1ccc(N2CCN=N2)cc1**

Positions:
N1 -2.462 -2.639 4.132
C2 -1.968 -2.027 3.204
C3 -1.413 -1.389 2.077
C4 -0.013 -1.245 2.017
C5 0.570 -0.640 0.912
C6 -0.220 -0.112 -0.096
N7 0.371 0.551 -1.163
C8 1.710 0.966 -1.248
C9 1.753 1.807 -2.522
N10 0.255 2.016 -2.764
N11 -0.419 1.262 -1.991
C12 -1.599 -0.252 0.014
C13 -2.168 -0.908 1.042
H14 0.590 -1.643 2.774
H15 1.650 -0.515 0.852
H16 2.012 1.564 -0.342
H17 2.452 0.109 -1.261
H18 2.058 1.206 -3.369
H19 2.242 2.746 -2.469
H20 -2.204 0.153 -0.816
H21 -3.320 -1.033 1.105

Displacements:
N1 0.012 -0.016 0.043
C2 0.019 0.047 0.012
C3 -0.026 0.010 -0.003
C4 -0.009 0.010 0.006
C5 -0.007 -0.034 -0.020
C6 0.003 -0.016 -0.001
N7 -0.002 0.033 0.026
C8 -0.050 0.001 -0.018
C9 0.026 0.042 0.004
N10 -0.030 -0.008 -0.004
N11 -0.016 -0.047 0.021
C12 0.016 -0.011 0.041
C13 0.018 -0.022 -0.011
H14 -0.027 0.008 -0.027
H15 -0.001 -0.009 -0.035
H16 0.019 -0.017 0.015
H17 0.011 -0.011 0.008
H18 -0.033 0.012 0.010
H19 -0.017 0.037 0.014
H20 0.027 0.002 0.004
H21 -0.060 -0.034 -0.001

Forces:
N1 50.6 63.7 -91.9
C2 -62.6 -74.0 103.1
C3 43.7 -2.3 13.0
C4 -22.2 5.9 -27.1
C5 18.3 3.8 8.3
C6 4.5 0.7 6.3
N7 -26.7 -18.3 2.6
C8 80.5 3.3 30.0
C9 -54.3 -33.4 5.5
N10 -7.8 -13.6 16.5
N11 16.3 34.3 -34.9
C12 -8.3 25.6 -62.8
C13 -84.9 -9.7 17.5
H14 15.9 -9.2 22.8
H15 -6.3 -4.5 3.6
H16 -9.2 -7.5 -15.5
H17 -23.5 18.3 -4.2
H18 8.9 3.0 -5.0
H19 10.4 14.5 1.3
H20 6.5 -6.9 16.5
H21 50.4 6.6 -5.8

Work:
N1 2.2
C2 1.7
C3 0.6
C4 0.0
C5 0.2
C6 0.0
N7 0.2
C8 2.3
C9 1.4
N10 -0.1
N11 1.3
C12 1.5
C13 0.8
H14 0.6
H15 0.0
H16 0.1
H17 0.2
H18 0.2
H19 -0.2
H20 -0.1
H21 1.6

Sum of the work: 14.5 kcal/mol. Energy above the relaxed shape: 14.9 kcal/mol